A relaxed molecule: calculated positions (Å); atoms in no particular order

atom	x (Å)	y (Å)	z (Å)
H1	-1.285	-1.095	-2.646
H2	3.688	0.450	-0.133
N3	-2.005	0.163	-1.146
H4	2.764	-1.179	1.372
N5	-0.075	-0.295	0.235
H6	-2.960	1.147	0.425
H7	3.414	2.194	0.027
C8	-0.692	0.598	-0.748
H9	-0.059	0.660	-1.636
H10	-1.643	-1.937	-1.123
H11	-2.963	-1.376	-2.171
C12	3.142	1.218	0.414
H13	-3.931	-0.081	-0.393
C14	-2.933	0.156	-0.028
H15	3.381	1.170	1.475
C16	1.750	-0.901	1.641
H17	-0.771	1.602	-0.325
Cl18	1.841	-0.092	3.237
H19	-2.659	-0.572	0.744
C20	1.092	-0.013	0.630
O21	1.739	1.096	0.188
H22	1.134	-1.783	1.760
C23	-1.969	-1.135	-1.798

Bonds of each atom but hydrogen, with their lengths:
N3: C8 1.439, C14 1.453, C23 1.453
N5: C8 1.464, C20 1.264
C8: N3 1.439, N5 1.464, H9 1.092, H17 1.092
C12: H2 1.090, H7 1.085, H15 1.089, O21 1.426
C14: N3 1.453, H6 1.090, H13 1.089, H19 1.096
C16: H4 1.085, Cl18 1.792, C20 1.498, H22 1.082
Cl18: C16 1.792
C20: N5 1.264, C16 1.498, O21 1.358
O21: C12 1.426, C20 1.358
C23: H1 1.090, N3 1.453, H10 1.098, H11 1.089

Double bond: N5=C20

C20=N5 Z: O21 and C8 on the same side

SMILES: CO/C(CCl)=N\CN(C)C

Atoms in the order of the SMILES: C12, O21, C20, C16, Cl18, N5, C8, N3, C14, C23